Proton affinities of CO[SiH2]CC(=O)O (computed, isolated molecules, 298.15 K, ±0.4 kcal/mol)

ion formed: atom; proton affinity (kcal/mol)
- CO[SiH2]CC(O)=[OH+]: O; 205.1